**Calculated conformers of COC(=O)[C@H]1CCCC[C@@H](S(N)(=O)=O)N1 (isolated molecules, atoms numbered as in the SMILES, hydrogens last, machine-learned potential, ±0.4 kJ/mol)**

{"conformer": "1", "shape": "C1-O2-C3-O4 1°; O2-C3-C5-C6 78°; C9-C10-S11-N12 -177°; C10-S11-N12-H29 -90°", "energy_above_the_lowest_kj_per_mol": 0.00}
{"conformer": "2", "shape": "C1-O2-C3-O4 0°; O2-C3-C5-C6 56°; C9-C10-S11-N12 174°; C10-S11-N12-H29 -111°; hydrogen bond N15-H···O4 2.13 Å", "energy_above_the_lowest_kj_per_mol": 5.36}
{"conformer": "3", "shape": "C1-O2-C3-O4 0°; O2-C3-C5-C6 51°; C9-C10-S11-N12 64°; C10-S11-N12-H29 -73°; hydrogen bond N15-H···O4 2.15 Å", "energy_above_the_lowest_kj_per_mol": 7.20}
{"conformer": "4", "shape": "C1-O2-C3-O4 0°; O2-C3-C5-C6 54°; C9-C10-S11-N12 -70°; C10-S11-N12-H29 -109°; hydrogen bond N15-H···O4 2.14 Å", "energy_above_the_lowest_kj_per_mol": 9.66}
{"conformer": "5", "shape": "C1-O2-C3-O4 0°; O2-C3-C5-C6 49°; C9-C10-S11-N12 176°; C10-S11-N12-H29 113°; hydrogen bond N15-H···O4 2.14 Å", "energy_above_the_lowest_kj_per_mol": 11.67}